Bonds broken and formed, calculated (gas phase, 298.15 K, bond dissociation enthalpies in kJ/mol, ±2 kJ/mol)

CN(C=O)CCC#N + O (water) → CN(CCC#N)C(=O)O + [H][H] (hydrogen)
Broken: C-H in CN(C=O)CCC#N 399.0, O-H in O (water) 496.4
Formed: C-O in CN(CCC#N)C(=O)O 454.8, H-H in [H][H] (hydrogen) 435.4
ΔH = 895.4 - 890.2 = 5.2 kJ/mol